## Geometry of COC(=O)COCOCCF, C6H11FO4 (calculated, isolated molecules, Å, at the energy minimum)

Rotational constants (GHz): 2.993, 0.372, 0.363

22
COC(=O)COCOCCF C6H11FO4
C 1.03 -2.53 -3.33
O 0.67 -1.27 -2.75
C 1.09 -1.09 -1.49
O 1.73 -1.90 -0.87
C 0.64 0.26 -0.98
O 1.18 0.57 0.27
C 0.55 -0.10 1.34
O -0.76 0.35 1.55
C -0.82 1.69 1.99
C -2.25 2.00 2.34
F -2.62 1.32 3.49
H 0.59 -2.53 -4.32
H 2.11 -2.62 -3.38
H 0.63 -3.34 -2.73
H -0.46 0.27 -0.96
H 0.97 1.02 -1.68
H 0.49 -1.16 1.15
H 1.18 0.11 2.21
H -0.48 2.37 1.21
H -0.19 1.82 2.87
H -2.91 1.70 1.54
H -2.36 3.07 2.54